Conformers, computed (isolated molecules, atoms numbered as in the SMILES, hydrogens last, from a machine-learned potential, ±0.4 kJ/mol)

CC(=O)Nc1ccc(F)c(S(=O)(=O)[C@@]2(C)CC(O)(O)C[C@H]2Br)c1

conformer: shape | energy above the lowest (kJ/mol)
1: C1-C2-N4-C5 -177°; C2-N4-C5-C6 -1°; C8-C10-S11-O12 -161°; C10-S11-C14-C15 -71°; C16-C17-O18-H35 165°; hydrogen bond O19-H···O12 1.92 Å | 0.00
2: C1-C2-N4-C5 176°; C2-N4-C5-C6 -1°; C8-C10-S11-O12 -36°; C10-S11-C14-C15 -76°; C16-C17-O18-H35 -175° | 7.13
3: C1-C2-N4-C5 176°; C2-N4-C5-C6 3°; C8-C10-S11-O12 -42°; C10-S11-C14-C15 -162°; C16-C17-O18-H35 178° | 7.51
4: C1-C2-N4-C5 177°; C2-N4-C5-C6 2°; C8-C10-S11-O12 34°; C10-S11-C14-C15 74°; C16-C17-O18-H35 177° | 9.87
5: C1-C2-N4-C5 176°; C2-N4-C5-C6 6°; C8-C10-S11-O12 44°; C10-S11-C14-C15 -41°; C16-C17-O18-H35 179° | 10.05

CC(=O)Nc1ccc(N)c(COc2[nH]ncc2P(C)C)c1C=O

1: C1-C2-N4-C5 178°; C2-N4-C5-C6 -1°; C7-C8-N9-H30 -13°; C8-C10-C11-O12 -69°; C10-C11-O12-C13 -64°; hydrogen bond N4-H···O23 1.80 Å | 0.00
2: C1-C2-N4-C5 -177°; C2-N4-C5-C6 3°; C7-C8-N9-H30 -121°; C8-C10-C11-O12 118°; C10-C11-O12-C13 -71°; hydrogen bond N4-H···O23 1.80 Å | 3.25
3: C1-C2-N4-C5 -180°; C2-N4-C5-C6 2°; C7-C8-N9-H30 1°; C8-C10-C11-O12 117°; C10-C11-O12-C13 -65°; hydrogen bond N4-H···O23 1.79 Å | 8.02
4: C1-C2-N4-C5 179°; C2-N4-C5-C6 2°; C7-C8-N9-H30 171°; C8-C10-C11-O12 -93°; C10-C11-O12-C13 170°; hydrogen bond N4-H···O23 1.81 Å | 8.84
5: C1-C2-N4-C5 -179°; C2-N4-C5-C6 2°; C7-C8-N9-H30 -138°; C8-C10-C11-O12 -76°; C10-C11-O12-C13 -177°; hydrogen bond N4-H···O23 1.80 Å | 9.96

CC(=O)Nc1ccc(/N=C/[C@@H]2CS[C@@H]3CCCS[C@@H]23)cc1

1: C1-C2-N4-C5 178°; C2-N4-C5-C6 -180°; C7-C8-N9-C10 -140°; N9-C10-C11-C12 4°; S13 on C14 equatorial; C11 on C19 equatorial | 0.00
2: C1-C2-N4-C5 178°; C2-N4-C5-C6 -179°; C7-C8-N9-C10 42°; N9-C10-C11-C12 0°; S13 on C14 equatorial; C11 on C19 equatorial | 0.74
3: C1-C2-N4-C5 -179°; C2-N4-C5-C6 2°; C7-C8-N9-C10 -140°; N9-C10-C11-C12 1°; S13 on C14 equatorial; C11 on C19 equatorial | 0.75
4: C1-C2-N4-C5 3°; C2-N4-C5-C6 130°; C7-C8-N9-C10 -139°; N9-C10-C11-C12 0°; S13 on C14 equatorial; C11 on C19 equatorial | 9.87
5: C1-C2-N4-C5 3°; C2-N4-C5-C6 129°; C7-C8-N9-C10 44°; N9-C10-C11-C12 0°; S13 on C14 equatorial; C11 on C19 equatorial | 10.10

CC(=O)Nc1ccc(/N=C/[C@@H]2CS[C@@H]3CCCS[C@H]23)cc1

1: C1-C2-N4-C5 -176°; C2-N4-C5-C6 175°; C7-C8-N9-C10 -139°; N9-C10-C11-C12 -7°; S13 on C14 axial; C11 on C19 equatorial | 0.00
2: C1-C2-N4-C5 -177°; C2-N4-C5-C6 174°; C7-C8-N9-C10 42°; N9-C10-C11-C12 165°; S13 on C14 axial; C11 on C19 equatorial | 6.90
3: C1-C2-N4-C5 177°; C2-N4-C5-C6 3°; C7-C8-N9-C10 42°; N9-C10-C11-C12 -132° | 13.66
4: C1-C2-N4-C5 176°; C2-N4-C5-C6 6°; C7-C8-N9-C10 -42°; N9-C10-C11-C12 -120° | 13.87
5: C1-C2-N4-C5 177°; C2-N4-C5-C6 179°; C7-C8-N9-C10 -46°; N9-C10-C11-C12 -9° | 14.13